Calculated geometry (gas phase, Å, at the energy minimum):

35
C13H11N9OS
N 0.5062 -2.0359 1.1701
C -4.1445 -1.5418 -1.6408
C 3.2861 0.6445 -0.4584
N 3.3414 2.2815 -1.9463
H 2.2114 3.0864 1.6152
S -0.4172 2.5441 0.3296
H -0.4882 -2.2596 1.0380
N 2.7798 2.7249 -0.9163
H 0.2467 1.8125 2.5053
N -2.2076 -2.0902 0.2020
N 2.2670 -1.3871 2.1108
H -4.1128 1.1217 -2.4230
C -3.3735 0.8424 -1.6842
N 1.2677 -1.6935 0.1475
O 3.6914 0.9202 -1.7003
H -4.9198 -1.3536 -2.3755
H 4.3903 -0.7014 0.7640
C 2.3704 -1.2936 0.7691
C -3.3084 -0.4964 -1.2167
C 2.0877 2.0262 1.3940
H 0.4682 0.5750 1.2710
H 2.6219 1.4689 2.1647
C 0.6154 1.6265 1.4986
H 3.8338 -1.3659 -0.7720
C -2.4870 1.7486 -1.1929
C -3.0523 -2.9780 -0.2810
C -2.3297 -0.8188 -0.2578
H -2.4817 2.7784 -1.5200
C -1.5326 1.3173 -0.2162
H -2.9519 -3.9916 0.0834
N -4.0344 -2.7737 -1.1845
C 3.5552 -0.7286 0.0646
N 1.0602 -1.8580 2.3468
N -1.4643 0.0917 0.2468
C 2.7051 1.7570 0.0646
SMILES: c1ncc2ccc(SCCc3nnoc3Cc3nn[nH]n3)nc2n1

23
C11H10N2
H 1.0737 -0.6038 -2.8283
N -1.1063 1.3965 1.5300
C -0.9988 2.9478 -0.7242
C -0.0049 -0.4210 0.3981
C 0.5576 -0.9328 -0.7484
H -2.0265 3.0343 2.3309
C 1.0198 -2.3476 -0.5137
H 1.9735 -2.5695 -0.9905
H -0.9691 3.5873 -1.6005
C 1.0760 -2.4327 1.0223
H 0.9077 -3.4397 1.3975
C 0.1250 1.0986 -1.9567
C 0.0267 -1.4209 1.5185
C -0.5379 0.8847 0.4019
H -0.9567 -1.8858 1.6279
C 0.6250 -0.1793 -1.9403
N -1.5474 3.4438 0.3608
H 0.2820 -3.0455 -0.9193
H 0.2757 -0.9708 2.4768
C -1.5695 2.6193 1.4423
H 0.1727 1.7035 -2.8526
H 2.0627 -2.1105 1.3566
C -0.4612 1.6440 -0.7889
SMILES: c1ncc2ccc3c(c2n1)CCC3

13
C5H4N4
C 0.6146 0.4880 0.0080
N -0.3141 -1.4584 1.5916
H 1.6274 2.0575 -0.9958
H -1.8952 -1.7530 0.3076
C -0.9994 -1.1737 0.4923
C -0.5669 -0.1691 -0.3731
N -0.0787 1.3962 -1.9246
H 1.3387 -1.0037 2.7365
N 1.3322 0.2310 1.1030
N 0.8630 1.4102 -0.9459
H -1.7858 0.2621 -2.2351
C -0.9419 0.4569 -1.5969
C 0.8062 -0.7438 1.8324
SMILES: c1ncc2cn[nH]c2n1

25
C11H11N3
C 1.8282 0.8257 1.0186
N 1.4668 -1.5064 0.6309
C 0.5989 1.1461 0.4187
H -1.1440 -1.6649 -2.4073
H -2.8025 -1.1273 0.0899
C 0.2749 -1.1918 0.0345
C 1.0016 3.3431 0.8206
H 0.2181 -3.0689 -0.9303
C -1.5914 -1.9802 -1.4607
H 3.1446 -0.8059 1.5700
C 2.2047 -0.5347 1.1005
C -2.4066 -0.8309 -0.8854
N 0.1883 2.4417 0.3248
H 3.5620 1.7087 1.9733
N 2.2096 3.1481 1.4156
C -1.5343 0.4075 -0.7289
H -2.0375 1.1772 -0.1447
C -0.4940 -2.3755 -0.4833
H -1.3471 0.8562 -1.7085
C 2.6021 1.8980 1.5041
H -3.2612 -0.5996 -1.5211
H -0.9292 -2.8960 0.3751
C -0.2098 0.0955 -0.0856
H 0.6821 4.3748 0.7551
H -2.2243 -2.8407 -1.6759
SMILES: c1ncc2cnc3c(c2n1)CCCC3

24
C10H7N7
C -3.8133 1.7403 -2.6880
H -2.8683 -1.0107 -1.2776
C 0.7753 -2.1849 2.6746
C -2.0995 1.0624 -1.6321
N -4.0462 0.4381 -2.3508
C 1.8402 1.0234 -0.5379
H 1.5898 1.6412 -1.3886
N 3.1171 1.1023 -0.0887
H -4.5288 2.3293 -3.2339
H 3.8947 -1.3525 3.0561
N 0.3251 -1.4722 1.6719
C 1.2246 -0.6335 1.0901
C 3.4492 0.3414 0.9289
C 2.5490 -0.5489 1.5563
N -0.8321 1.1788 -1.0511
C 0.8698 0.2065 0.0048
N -2.6455 2.1489 -2.2662
H 4.4690 0.4149 1.2901
H 0.0727 -2.8599 3.1449
N -0.4347 0.1059 -0.5318
H -4.8715 -0.0922 -2.5624
C 2.8891 -1.3752 2.6495
C -2.9536 -0.0159 -1.6706
N 2.0277 -2.1873 3.2126
SMILES: c1ncc2cncc(/N=N/c3c[nH]cn3)c2n1

14
C6H4N4
C 1.4745 0.8735 0.1881
N -1.8040 -0.6832 -0.2841
H -0.3599 3.4257 -0.5166
H 1.7337 -1.8688 0.6011
N -1.1218 1.5354 -0.4317
C 0.5018 -0.1463 0.1215
N -0.2188 -2.4093 0.2710
N 1.1783 2.1299 -0.0356
C -0.1278 2.3849 -0.3362
H 2.5045 0.6340 0.4299
C -0.8109 0.2361 -0.1992
C 0.7382 -1.5182 0.3505
C -1.4534 -1.9242 -0.0479
H -2.2344 -2.6697 -0.1110
SMILES: c1ncc2cncnc2n1